**Calculated bond lengths and angles (isolated molecules, atoms numbered as in the SMILES, hydrogens last)**

CC#C/C=C/C=C\C=C\COC:

bond: length (Å)
C1-C2: 1.458
C2#C3: 1.210
C3-C4: 1.421
C4=C5: 1.349
C5-C6: 1.444
C6=C7: 1.351
C7-C8: 1.449
C8=C9: 1.341
C9-C10: 1.495
C10-O11: 1.416
O11-C12: 1.411

angle: value (degrees)
C1-C2-C3: 179.6
C2-C3-C4: 178.4
C3-C4-C5: 123.9
C4-C5-C6: 122.2
C5-C6-C7: 126.2
C6-C7-C8: 126.2
C7-C8-C9: 123.1
C8-C9-C10: 123.9
C9-C10-O11: 112.6
C10-O11-C12: 112.2

COC[P@@](C)n1cnc2c([C@H](C)CSC)cccc21:

bond: length (Å)
C1-O2: 1.414
O2-C3: 1.409
C3-P4: 1.837
P4-C5: 1.826
P4-N6: 1.729
N6:C7: 1.383
C7:N8: 1.302
N8:C9: 1.393
C9:C10: 1.402
C10-C11: 1.505
C11-C12: 1.531
C11-C13: 1.532
C13-S14: 1.803
S14-C15: 1.800
C10:C16: 1.388
C16:C17: 1.405
C17:C18: 1.385
C18:C19: 1.393
C19:N6: 1.394
C19:C9: 1.401

angle: value (degrees)
C1-O2-C3: 111.7
O2-C3-P4: 113.0
C3-P4-C5: 99.9
C3-P4-N6: 100.6
C5-P4-N6: 100.9
P4-N6-C7: 130.4
P4-N6-C19: 124.5
C7-N6-C19: 105.1
N6-C7-N8: 114.3
C7-N8-C9: 104.8
N8-C9-C10: 129.1
N8-C9-C19: 110.0
C10-C9-C19: 120.9
C9-C10-C11: 122.3

C=C/C=C(\C(N)=O)C(=O)F:

bond: length (Å)
C1=C2: 1.342
C2-C3: 1.447
C3=C4: 1.357
C4-C5: 1.507
C5-N6: 1.349
C5=O7: 1.220
C4-C8: 1.475
C8=O9: 1.192
C8-F10: 1.347

angle: value (degrees)
C1-C2-C3: 119.3
C2-C3-C4: 128.9
C3-C4-C5: 122.3
C3-C4-C8: 117.7
C5-C4-C8: 120.0
C4-C5-N6: 116.7
C4-C5-O7: 121.1
N6-C5-O7: 122.1
C4-C8-O9: 128.7
C4-C8-F10: 113.1
O9-C8-F10: 118.3

C#C[C@@](N)(C#N)Cc1ccco1:

bond: length (Å)
C1#C2: 1.203
C2-C3: 1.469
C3-N4: 1.456
C3-C5: 1.489
C5#N6: 1.157
C3-C7: 1.549
C7-C8: 1.483
C8:C9: 1.356
C9:C10: 1.432
C10:C11: 1.353
C11:O12: 1.362
O12:C8: 1.368

angle: value (degrees)
C1-C2-C3: 179.2
C2-C3-N4: 109.1
C2-C3-C5: 108.2
C2-C3-C7: 109.1
N4-C3-C5: 112.7
N4-C3-C7: 109.2
C5-C3-C7: 108.6
C3-C5-N6: 177.8
C3-C7-C8: 113.8
C7-C8-C9: 132.6
C7-C8-O12: 117.4
C9-C8-O12: 110.0
C8-C9-C10: 106.5
C9-C10-C11: 106.0

CC(C)CC(=O)CP(C)C:

bond: length (Å)
C1-C2: 1.523
C2-C3: 1.524
C2-C4: 1.522
C4-C5: 1.512
C5=O6: 1.214
C5-C7: 1.506
C7-P8: 1.860
P8-C9: 1.833
P8-C10: 1.836

angle: value (degrees)
C1-C2-C3: 110.6
C1-C2-C4: 110.1
C3-C2-C4: 110.8
C2-C4-C5: 114.7
C4-C5-O6: 122.5
C4-C5-C7: 116.3
O6-C5-C7: 121.2
C5-C7-P8: 109.1
C7-P8-C9: 98.8
C7-P8-C10: 98.2
C9-P8-C10: 99.5

C=C/C=C/C=C/B(O)O:

bond: length (Å)
C1=C2: 1.340
C2-C3: 1.447
C3=C4: 1.348
C4-C5: 1.445
C5=C6: 1.348
C6-B7: 1.552
B7-O8: 1.363
B7-O9: 1.370

angle: value (degrees)
C1-C2-C3: 123.6
C2-C3-C4: 123.6
C3-C4-C5: 123.5
C4-C5-C6: 124.4
C5-C6-B7: 122.3
C6-B7-O8: 119.3
C6-B7-O9: 123.2
O8-B7-O9: 117.6